Calculated bond strengths (gas phase, 298.15 K, some bonds left out, ±0.5 kcal/mol)

C[Si](C)(C)C1CN1

{"bond": "C-Si", "radicals_formed": "methyl radical, [CH3] + C[Si](C)C1CN1", "bond_dissociation_enthalpy_kcal_per_mol": 92.7}
{"bond": "C-Si", "radicals_formed": "C[Si](C)C + [CH]1CN1", "bond_dissociation_enthalpy_kcal_per_mol": 95.1}
{"bond": "C-H", "radicals_formed": "[CH2][Si](C)(C)C1CN1 + hydrogen atom, [H]", "bond_dissociation_enthalpy_kcal_per_mol": 101.2}
{"bond": "C-H", "radicals_formed": "C[Si](C)(C)[C]1CN1 + hydrogen atom, [H]", "bond_dissociation_enthalpy_kcal_per_mol": 98.0}
{"bond": "C-H", "radicals_formed": "C[Si](C)(C)C1[CH]N1 + hydrogen atom, [H]", "bond_dissociation_enthalpy_kcal_per_mol": 104.4}
{"bond": "N-H", "radicals_formed": "C[Si](C)(C)C1C[N]1 + hydrogen atom, [H]", "bond_dissociation_enthalpy_kcal_per_mol": 91.3}

OCSCB(O)O

{"bond": "C-O", "radicals_formed": "hydroxyl radical, [OH] + [CH2]SCB(O)O", "bond_dissociation_enthalpy_kcal_per_mol": 88.9}
{"bond": "C-S", "radicals_formed": "[CH2]O + OB(O)C[S]", "bond_dissociation_enthalpy_kcal_per_mol": 72.9}
{"bond": "C-S", "radicals_formed": "OC[S] + [CH2]B(O)O", "bond_dissociation_enthalpy_kcal_per_mol": 73.0}
{"bond": "C-B", "radicals_formed": "[CH2]SCO + O[B]O", "bond_dissociation_enthalpy_kcal_per_mol": 100.0}
{"bond": "B-O", "radicals_formed": "O[B]CSCO + hydroxyl radical, [OH]", "bond_dissociation_enthalpy_kcal_per_mol": 151.7}
{"bond": "O-H", "radicals_formed": "[O]CSCB(O)O + hydrogen atom, [H]", "bond_dissociation_enthalpy_kcal_per_mol": 101.4}
{"bond": "C-H", "radicals_formed": "O[CH]SCB(O)O + hydrogen atom, [H]", "bond_dissociation_enthalpy_kcal_per_mol": 94.1}
{"bond": "C-H", "radicals_formed": "OCS[CH]B(O)O + hydrogen atom, [H]", "bond_dissociation_enthalpy_kcal_per_mol": 87.5}
{"bond": "O-H", "radicals_formed": "[O]B(O)CSCO + hydrogen atom, [H]", "bond_dissociation_enthalpy_kcal_per_mol": 110.6}

COC(=O)c1cccc(C(=O)CN)c1

{"bond": "C-O", "radicals_formed": "methyl radical, [CH3] + NCC(=O)c1cccc(C([O])=O)c1", "bond_dissociation_enthalpy_kcal_per_mol": 88.3}
{"bond": "C-O", "radicals_formed": "methoxy radical, C[O] + NCC(=O)c1cccc([C]=O)c1", "bond_dissociation_enthalpy_kcal_per_mol": 101.1}
{"bond": "C-C", "radicals_formed": "CO[C]=O + NCC(=O)c1c[c]ccc1", "bond_dissociation_enthalpy_kcal_per_mol": 107.7}
{"bond": "C-C", "radicals_formed": "COC(=O)c1c[c]ccc1 + NC[C]=O", "bond_dissociation_enthalpy_kcal_per_mol": 97.6}
{"bond": "C-C", "radicals_formed": "COC(=O)c1cccc([C]=O)c1 + [CH2]N", "bond_dissociation_enthalpy_kcal_per_mol": 77.9}
{"bond": "C-N", "radicals_formed": "[CH2]C(=O)c1cccc(C(=O)OC)c1 + amino radical, [NH2]", "bond_dissociation_enthalpy_kcal_per_mol": 80.4}
{"bond": "C-H", "radicals_formed": "[CH2]OC(=O)c1cccc(C(=O)CN)c1 + hydrogen atom, [H]", "bond_dissociation_enthalpy_kcal_per_mol": 99.3}
{"bond": "C-H", "radicals_formed": "COC(=O)c1[c]ccc(C(=O)CN)c1 + hydrogen atom, [H]", "bond_dissociation_enthalpy_kcal_per_mol": 113.8}
{"bond": "C-H", "radicals_formed": "COC(=O)c1c[c]cc(C(=O)CN)c1 + hydrogen atom, [H]", "bond_dissociation_enthalpy_kcal_per_mol": 113.1}
{"bond": "C-H", "radicals_formed": "COC(=O)c1cc[c]c(C(=O)CN)c1 + hydrogen atom, [H]", "bond_dissociation_enthalpy_kcal_per_mol": 112.1}
{"bond": "C-H", "radicals_formed": "COC(=O)c1cccc(C(=O)[CH]N)c1 + hydrogen atom, [H]", "bond_dissociation_enthalpy_kcal_per_mol": 75.4}
{"bond": "N-H", "radicals_formed": "COC(=O)c1cccc(C(=O)C[NH])c1 + hydrogen atom, [H]", "bond_dissociation_enthalpy_kcal_per_mol": 100.3}
{"bond": "C-H", "radicals_formed": "COC(=O)c1[c]c(C(=O)CN)ccc1 + hydrogen atom, [H]", "bond_dissociation_enthalpy_kcal_per_mol": 112.6}

CC(=O)NC=CN

{"bond": "C-C", "radicals_formed": "methyl radical, [CH3] + NC=CN[C]=O", "bond_dissociation_enthalpy_kcal_per_mol": 88.8}
{"bond": "C-N", "radicals_formed": "acetyl radical, C[C]=O + [NH]C=CN", "bond_dissociation_enthalpy_kcal_per_mol": 72.7}
{"bond": "C-N", "radicals_formed": "CC([NH])=O + [CH]=CN", "bond_dissociation_enthalpy_kcal_per_mol": 110.8}
{"bond": "C-N", "radicals_formed": "[CH]=CNC(C)=O + amino radical, [NH2]", "bond_dissociation_enthalpy_kcal_per_mol": 102.7}
{"bond": "C-H", "radicals_formed": "[CH2]C(=O)NC=CN + hydrogen atom, [H]", "bond_dissociation_enthalpy_kcal_per_mol": 97.5}
{"bond": "N-H", "radicals_formed": "CC(=O)[N]C=CN + hydrogen atom, [H]", "bond_dissociation_enthalpy_kcal_per_mol": 82.4}
{"bond": "C-H", "radicals_formed": "CC(=O)N[C]=CN + hydrogen atom, [H]", "bond_dissociation_enthalpy_kcal_per_mol": 109.6}
{"bond": "C-H", "radicals_formed": "CC(=O)NC=[C]N + hydrogen atom, [H]", "bond_dissociation_enthalpy_kcal_per_mol": 106.8}
{"bond": "N-H", "radicals_formed": "CC(=O)NC=C[NH] + hydrogen atom, [H]", "bond_dissociation_enthalpy_kcal_per_mol": 79.1}

O=C1CC1c1cccs1

{"bond": "C-H", "radicals_formed": "O=C1C[C]1c1cccs1 + hydrogen atom, [H]", "bond_dissociation_enthalpy_kcal_per_mol": 86.7}
{"bond": "C-H", "radicals_formed": "O=C1CC1c1[c]ccs1 + hydrogen atom, [H]", "bond_dissociation_enthalpy_kcal_per_mol": 116.3}
{"bond": "C-H", "radicals_formed": "O=C1CC1c1c[c]cs1 + hydrogen atom, [H]", "bond_dissociation_enthalpy_kcal_per_mol": 115.6}
{"bond": "C-H", "radicals_formed": "O=C1CC1c1cc[c]s1 + hydrogen atom, [H]", "bond_dissociation_enthalpy_kcal_per_mol": 117.3}

C=CC(SC=CC(F)(F)F)c1ccco1

{"bond": "C-C", "radicals_formed": "vinyl radical, [CH]=C + FC(F)(F)C=CS[CH]c1ccco1", "bond_dissociation_enthalpy_kcal_per_mol": 82.9}
{"bond": "C-S", "radicals_formed": "C=C[CH]c1ccco1 + FC(F)(F)C=C[S]", "bond_dissociation_enthalpy_kcal_per_mol": 45.7}
{"bond": "C-S", "radicals_formed": "C=CC([S])c1ccco1 + [CH]=CC(F)(F)F", "bond_dissociation_enthalpy_kcal_per_mol": 88.9}
{"bond": "C-C", "radicals_formed": "[CH]=CSC(C=C)c1ccco1 + F[C](F)F", "bond_dissociation_enthalpy_kcal_per_mol": 109.8}
{"bond": "C-F", "radicals_formed": "C=CC(SC=C[C](F)F)c1ccco1 + fluorine atom, [F]", "bond_dissociation_enthalpy_kcal_per_mol": 114.5}
{"bond": "C-C", "radicals_formed": "C=C[CH]SC=CC(F)(F)F + [c]1ccco1", "bond_dissociation_enthalpy_kcal_per_mol": 93.1}
{"bond": "C-H", "radicals_formed": "[CH]=CC(SC=CC(F)(F)F)c1ccco1 + hydrogen atom, [H]", "bond_dissociation_enthalpy_kcal_per_mol": 111.9}
{"bond": "C-H", "radicals_formed": "C=[C]C(SC=CC(F)(F)F)c1ccco1 + hydrogen atom, [H]", "bond_dissociation_enthalpy_kcal_per_mol": 107.4}
{"bond": "C-H", "radicals_formed": "C=C[C](SC=CC(F)(F)F)c1ccco1 + hydrogen atom, [H]", "bond_dissociation_enthalpy_kcal_per_mol": 73.3}
{"bond": "C-H", "radicals_formed": "C=CC(S[C]=CC(F)(F)F)c1ccco1 + hydrogen atom, [H]", "bond_dissociation_enthalpy_kcal_per_mol": 104.6}
{"bond": "C-H", "radicals_formed": "C=CC(SC=[C]C(F)(F)F)c1ccco1 + hydrogen atom, [H]", "bond_dissociation_enthalpy_kcal_per_mol": 114.3}
{"bond": "C-H", "radicals_formed": "C=CC(SC=CC(F)(F)F)c1[c]cco1 + hydrogen atom, [H]", "bond_dissociation_enthalpy_kcal_per_mol": 120.2}
{"bond": "C-H", "radicals_formed": "C=CC(SC=CC(F)(F)F)c1c[c]co1 + hydrogen atom, [H]", "bond_dissociation_enthalpy_kcal_per_mol": 120.2}
{"bond": "C-H", "radicals_formed": "C=CC(SC=CC(F)(F)F)c1cc[c]o1 + hydrogen atom, [H]", "bond_dissociation_enthalpy_kcal_per_mol": 120.1}